## Computed bonds broken and formed (gas phase, 298.15 K, bond dissociation enthalpies in kcal/mol, from a machine-learned potential, ±0.5 kcal/mol)

Cc1cc(CO)on1 + hydrogen chloride (Cl) → chloromethane (CCl) + OCc1ccno1
Broken: C-C in Cc1cc(CO)on1 110.1, Cl-H in hydrogen chloride (Cl) 103.0
Formed: C-Cl in chloromethane (CCl) 83.6, C-H in OCc1ccno1 117.0
ΔH = 213.1 - 200.6 = 12.5 kcal/mol

C#CCC(=O)ON=C + hydrogen bromide (Br) → C#CCC(=O)Br + C=NO
Broken: C-O in C#CCC(=O)ON=C 71.5, Br-H in hydrogen bromide (Br) 87.2
Formed: C-Br in C#CCC(=O)Br 68.8, O-H in C=NO 83.8
ΔH = 158.7 - 152.6 = 6.1 kcal/mol

COC=COC + ammonia (N) → COC=CN + methanol (CO)
Broken: C-O in COC=COC 95.3, N-H in ammonia (N) 107.2
Formed: C-N in COC=CN 100.0, O-H in methanol (CO) 104.7
ΔH = 202.5 - 204.7 = -2.2 kcal/mol